A relaxed molecule: computed positions (Å); atoms in no particular order

Positions:
H1 -1.03 0.58 -1.49
C2 -0.44 1.89 0.81
H3 1.01 0.37 0.75
H4 -0.75 -0.75 2.06
C5 -0.01 -1.31 -1.20
H6 -1.13 -2.65 0.13
H7 -1.92 -0.44 0.78
C8 1.43 -3.55 -1.76
C9 -0.38 -1.85 0.19
H10 0.73 -3.77 -2.57
S11 -2.04 2.47 0.53
H12 1.35 2.69 1.68
H13 0.51 -2.25 0.68
C14 -0.87 -0.63 0.98
H15 0.04 4.94 2.11
C16 0.32 2.85 1.41
C17 -0.39 4.06 1.64
S18 1.69 -1.77 -1.68
H19 2.40 -3.99 -1.96
C20 -1.68 4.00 1.21
C21 -0.07 0.23 -1.09
H22 0.72 0.73 -1.64
H23 -0.64 -1.68 -2.00
O24 2.55 -1.53 -0.49
C25 -0.02 0.51 0.42
H26 1.05 -3.90 -0.80
H27 -2.44 4.76 1.26

Bonds of each atom but hydrogen, with their lengths:
C2: S11 1.72, C16 1.36, C25 1.49
C5: C9 1.54, S18 1.83, C21 1.55, H23 1.08
C8: H10 1.09, S18 1.80, H19 1.08, H26 1.09
C9: C5 1.54, H6 1.10, H13 1.09, C14 1.53
S11: C2 1.72, C20 1.71
C14: H4 1.09, H7 1.09, C9 1.53, C25 1.53
C16: C2 1.36, H12 1.08, C17 1.42
C17: H15 1.09, C16 1.42, C20 1.36
S18: C5 1.83, C8 1.80, O24 1.49
C20: S11 1.71, C17 1.36, H27 1.08
C21: H1 1.10, C5 1.55, H22 1.08, C25 1.54
O24: S18 1.49
C25: C2 1.49, H3 1.09, C14 1.53, C21 1.54

Double bond: S18=O24
Aromatic bonds: C2:S11, C2:C16, S11:C20, C16:C17, C17:C20

C25 [C@H]: H3, C2, C21 anticlockwise seen from C14

SMILES: C[S@](=O)[C@H]1CC[C@H](c2cccs2)C1

Atoms in the order of the SMILES: C8, S18, O24, C5, C9, C14, C25, C2, C16, C17, C20, S11, C21